Computed bond dissociation enthalpy by substituent (isolated molecules, 298.15 K, ±0.5 kcal/mol)

substituent: molecule; product; bond dissociation enthalpy (kcal/mol)
methylthio: C#Cc1ccc(SC)[nH]1; C#CC1=CC=C(SC)[N]1 + [H]; 84.6
mercapto: C#Cc1ccc(S)[nH]1; C#CC1=CC=C(S)[N]1 + [H]; 85.9
cyclopropyl: C#Cc1ccc(C2CC2)[nH]1; C#CC1=CC=C(C2CC2)[N]1 + [H]; 86.8
chloro: C#Cc1ccc(Cl)[nH]1; C#CC1=CC=C(Cl)[N]1 + [H]; 87.8
hydroxymethyl: C#Cc1ccc(CO)[nH]1; C#CC1=CC=C(CO)[N]1 + [H]; 89.3
benzyl: C#Cc1ccc(Cc2ccccc2)[nH]1; C#CC1=CC=C(Cc2ccccc2)[N]1 + [H]; 90.2
aminomethyl: C#Cc1ccc(CN)[nH]1; C#CC1=CC=C(CN)[N]1 + [H]; 91.7
nitro: C#Cc1ccc([N+](=O)[O-])[nH]1; C#CC1=CC=C([N+](=O)[O-])[N]1 + [H]; 96.7

benzyl: CP(C)(=O)c1cccc(CCc2ccccc2)c1; CP(C)(=O)c1cc[c]c(CCc2ccccc2)c1 + [H]; 112.5
ethynyl: C#CCc1cccc(P(C)(C)=O)c1; C#CCc1[c]ccc(P(C)(C)=O)c1 + [H]; 112.5
cyclopropyl: CP(C)(=O)c1cccc(CC2CC2)c1; CP(C)(=O)c1cc[c]c(CC2CC2)c1 + [H]; 112.6
H: Cc1cccc(P(C)(C)=O)c1; Cc1[c]ccc(P(C)(C)=O)c1 + [H]; 112.6
hydroxy: CP(C)(=O)c1cccc(CO)c1; CP(C)(=O)c1cc[c]c(CO)c1 + [H]; 112.7
fluoro: CP(C)(=O)c1cccc(CF)c1; CP(C)(=O)c1cc[c]c(CF)c1 + [H]; 112.7
carboxy: CP(C)(=O)c1cccc(CC(=O)O)c1; CP(C)(=O)c1cc[c]c(CC(=O)O)c1 + [H]; 112.7

2-furyl: C=C(C)CC(OC(C)=O)c1ccco1; C=C(C)C[CH]c1ccco1 + CC([O])=O; 73.8
4-methoxyphenyl: C=C(C)CC(OC(C)=O)c1ccc(OC)cc1; C=C(C)C[CH]c1ccc(OC)cc1 + CC([O])=O; 78.2
acetamido: C=C(C)CC(NC(C)=O)OC(C)=O; C=C(C)C[CH]NC(C)=O + CC([O])=O; 84.0
H: C=C(C)CCOC(C)=O; [CH2]CC(=C)C + CC([O])=O; 89.8
isopropyl: C=C(C)CC(OC(C)=O)C(C)C; C=C(C)C[CH]C(C)C + CC([O])=O; 90.7
methyl: C=C(C)CC(C)OC(C)=O; C=C(C)C[CH]C + CC([O])=O; 91.0
aminomethyl: C=C(C)CC(CN)OC(C)=O; C=C(C)C[CH]CN + CC([O])=O; 91.2